## Reaction enthalpies from bond strengths, calculated (gas phase, 298.15 K, bond dissociation enthalpies in kJ/mol, ±2 kJ/mol)

COC(=O)c1cocc1C(C)(C)C + O -> CO + CC(C)(C)c1cocc1C(=O)O; broken C-O in COC(=O)c1cocc1C(C)(C)C 366.7, O-H in O 496.4; formed C-O in CO 384.1, O-H in CC(C)(C)c1cocc1C(=O)O 459.1; ΔH 863.1 - 843.2 = 19.9 kJ/mol

COC(=O)c1cocc1C(N)=O + F -> COC(=O)c1cocc1F + NC=O; broken C-C in COC(=O)c1cocc1C(N)=O 467.0, F-H in F 570.3; formed C-F in COC(=O)c1cocc1F 528.2, C-H in NC=O 392.6; ΔH 1037.3 - 920.8 = 116.5 kJ/mol

COC(=O)c1cocc1Cl + ClCl -> Cl + COC(=O)c1coc(Cl)c1Cl; broken H-C in COC(=O)c1cocc1Cl 510.4, Cl-Cl in ClCl 242.0; formed H-Cl in Cl 431.1, C-Cl in COC(=O)c1coc(Cl)c1Cl 428.6; ΔH 752.4 - 859.7 = -107.3 kJ/mol